Bond dissociation enthalpies (calculated, isolated molecules, 298.15 K, some bonds left out, ±2 kJ/mol)

**Nc1cnc(O)nc1**

bond: radicals formed, bond dissociation enthalpy (kJ/mol)
C-N: [NH2] + Oc1nc[c]cn1, 437
C-O: Nc1cn[c]nc1 + [OH], 489
N-H: [NH]c1cnc(O)nc1 + [H], 375
C-H: Nc1[c]nc(O)nc1 + [H], 445
O-H: Nc1cnc([O])nc1 + [H], 387

**CS(=O)C1CCC([SiH3])C1=O**

C-S: [CH3] + O=[S]C1CCC([SiH3])C1=O, 233
C-S: C[S]=O + O=C1[CH]CCC1[SiH3], 194
C-Si: CS(=O)C1CC[CH]C1=O + [SiH3], 323
C-H: [CH2]S(=O)C1CCC([SiH3])C1=O + [H], 426
C-H: CS(=O)[C]1CCC([SiH3])C1=O + [H], 378
C-H: CS(=O)C1[CH]CC([SiH3])C1=O + [H], 407
C-H: CS(=O)C1C[CH]C([SiH3])C1=O + [H], 405
C-H: CS(=O)C1CC[C]([SiH3])C1=O + [H], 370
Si-H: CS(=O)C1CCC([SiH2])C1=O + [H], 388

**N#Cc1cscc1-c1ccccc1**

C-C: [C]#N + [c]1cscc1-c1ccccc1, 568
C-C: N#Cc1[c]csc1 + [c]1ccccc1, 512
C-H: N#Cc1[c]scc1-c1ccccc1 + [H], 499
C-H: N#Cc1cs[c]c1-c1ccccc1 + [H], 496
C-H: N#Cc1cscc1-c1[c]cccc1 + [H], 472
C-H: N#Cc1cscc1-c1c[c]ccc1 + [H], 473
C-H: N#Cc1cscc1-c1cc[c]cc1 + [H], 473

**OCC(Cc1cccs1)C1CCC1**

C-O: [OH] + [CH2]C(Cc1cccs1)C1CCC1, 396
C-C: [CH2]O + [CH](Cc1cccs1)C1CCC1, 359
C-C: OC[CH]C1CCC1 + [CH2]c1cccs1, 313
C-C: [CH2]C(CO)C1CCC1 + [c]1cccs1, 456
C-C: OC[CH]Cc1cccs1 + [CH]1CCC1, 381
O-H: [O]CC(Cc1cccs1)C1CCC1 + [H], 442
C-H: O[CH]C(Cc1cccs1)C1CCC1 + [H], 399
C-H: OC[C](Cc1cccs1)C1CCC1 + [H], 409
C-H: OCC([CH]c1cccs1)C1CCC1 + [H], 357
C-H: OCC(Cc1[c]ccs1)C1CCC1 + [H], 481
C-H: OCC(Cc1c[c]cs1)C1CCC1 + [H], 481
C-H: OCC(Cc1cc[c]s1)C1CCC1 + [H], 492
C-H: OCC(Cc1cccs1)[C]1CCC1 + [H], 411
C-H: OCC(Cc1cccs1)C1[CH]CC1 + [H], 420
C-H: OCC(Cc1cccs1)C1C[CH]C1 + [H], 419

**OC(Cl)c1ccncc1**

C-O: [OH] + Cl[CH]c1ccncc1, 351
C-Cl: O[CH]c1ccncc1 + [Cl], 292
C-C: O[CH]Cl + [c]1ccncc1, 410
O-H: [O]C(Cl)c1ccncc1 + [H], 451
C-H: O[C](Cl)c1ccncc1 + [H], 354
C-H: OC(Cl)c1[c]cncc1 + [H], 476
C-H: OC(Cl)c1c[c]ncc1 + [H], 450

**C1CC2CCCC2C1**

C-H: [CH]1CC2CCCC2C1 + [H], 415
C-H: [CH]1CCC2CCCC12 + [H], 410
C-H: C1C[C]2CCCC2C1 + [H], 407

**CCc1coc(Br)c1**

C-C: [CH3] + [CH2]c1coc(Br)c1, 329
C-C: [CH2]C + Brc1c[c]co1, 458
C-Br: CCc1c[c]oc1 + [Br], 359
C-H: [CH2]Cc1coc(Br)c1 + [H], 425
C-H: C[CH]c1coc(Br)c1 + [H], 371
C-H: CCc1[c]oc(Br)c1 + [H], 504
C-H: CCc1[c]c(Br)oc1 + [H], 505

**CP(C)C1CC1=O**

C-P: [CH3] + C[P]C1CC1=O, 309
C-H: [CH2]P(C)C1CC1=O + [H], 410
C-H: CP(C)[C]1CC1=O + [H], 389